Geometry (calculated, isolated molecules, Å, at the energy minimum)

**COc1cc(OC(F)(F)F)n[nH]1, C5H5F3N2O2**

Rotational constants (GHz): 2.921, 0.445, 0.415

17
C5H5F3N2O2
C -0.241 -2.786 1.613
O -0.857 -1.522 1.833
C -0.507 -0.588 0.944
C 0.327 -0.588 -0.154
C 0.208 0.737 -0.617
O 0.890 1.178 -1.719
C 0.737 2.465 -2.119
F 1.138 3.335 -1.203
F -0.515 2.752 -2.446
F 1.493 2.614 -3.195
N -0.595 1.492 0.091
N -1.032 0.644 1.062
H 0.843 -2.699 1.687
H -0.614 -3.442 2.391
H -0.515 -3.176 0.633
H 0.918 -1.385 -0.561
H -1.676 0.968 1.757

**C[C@H]([C@]1(F)SC[C@H]2[C@@H](C(F)F)OCN[C@]21Cl)[Si](C)(C)C, C12H21ClF3NOSSi**

Rotational constants (GHz): 0.497, 0.171, 0.167

41
C12H21ClF3NOSSi
C -0.194 -1.514 -1.694
C -0.239 0.017 -1.685
C 0.701 0.669 -0.673
F 0.505 2.045 -0.801
S 2.444 0.308 -1.101
C 2.877 -0.448 0.490
C 1.554 -0.835 1.146
C 1.664 -1.019 2.659
C 2.733 -2.019 3.040
F 2.614 -2.344 4.346
F 2.559 -3.158 2.319
O 2.031 0.190 3.293
C 1.086 1.199 3.027
N 1.016 1.440 1.603
C 0.609 0.329 0.837
Cl -1.118 -0.201 1.270
Si -2.044 0.655 -1.866
C -2.227 0.910 -3.713
C -2.420 2.272 -1.012
C -3.308 -0.631 -1.368
H 0.833 -1.877 -1.750
H -0.721 -1.891 -2.570
H -0.675 -1.942 -0.816
H 0.199 0.342 -2.638
H 3.417 0.266 1.107
H 3.495 -1.321 0.295
H 1.161 -1.746 0.699
H 0.708 -1.383 3.051
H 3.742 -1.645 2.870
H 1.437 2.102 3.516
H 0.115 0.899 3.441
H 0.548 2.296 1.346
H -2.003 -0.006 -4.264
H -3.245 1.208 -3.968
H -1.551 1.687 -4.072
H -1.786 3.075 -1.386
H -2.291 2.207 0.068
H -3.460 2.539 -1.210
H -3.318 -0.830 -0.298
H -3.149 -1.576 -1.888
H -4.299 -0.266 -1.650

**C[C@H]([C@]1(F)SC[C@@H]2[C@@H](C(F)F)OCN[C@]21Cl)[Si](C)(C)C, C12H21ClF3NOSSi**

Rotational constants (GHz): 0.530, 0.167, 0.155

41
C12H21ClF3NOSSi
C 2.105 0.224 -1.223
C 0.695 0.831 -1.128
C -0.185 0.123 -0.111
F -0.506 -1.150 -0.637
S -1.715 1.049 0.219
C -1.824 0.624 1.991
C -0.850 -0.523 2.152
C -0.407 -0.933 3.547
C -1.544 -1.405 4.425
F -2.358 -2.254 3.754
F -2.298 -0.336 4.794
O 0.480 -2.031 3.438
C 1.630 -1.701 2.663
N 1.347 -1.262 1.320
C 0.378 -0.197 1.297
Cl 1.170 1.298 1.932
Si -0.016 0.917 -2.901
C -1.844 1.286 -2.995
C 0.315 -0.686 -3.799
C 0.904 2.313 -3.741
H 2.669 0.718 -2.015
H 2.061 -0.838 -1.463
H 2.657 0.336 -0.294
H 0.785 1.866 -0.790
H -2.844 0.334 2.222
H -1.543 1.488 2.589
H -1.282 -1.412 1.686
H 0.076 -0.095 4.063
H -1.185 -1.911 5.319
H 2.227 -2.605 2.620
H 2.185 -0.910 3.172
H 0.997 -2.023 0.751
H -2.449 0.489 -2.564
H -2.107 2.218 -2.494
H -2.118 1.384 -4.048
H -0.182 -1.521 -3.304
H 1.380 -0.911 -3.859
H -0.068 -0.622 -4.819
H 0.567 2.417 -4.774
H 0.718 3.263 -3.236
H 1.981 2.149 -3.762

**CO[C@]12CCCC[C@H]1C[C@H](S(=O)(=O)N[C@H]1CCCCNCC1)S2, C16H30N2O3S2**

Rotational constants (GHz): 0.536, 0.110, 0.103

53
C16H30N2O3S2
C -0.018 0.494 4.887
O 0.776 -0.210 3.951
C 0.231 -1.404 3.435
C 0.022 -2.449 4.528
C -0.184 -3.859 3.985
C 0.932 -4.241 3.023
C 0.988 -3.260 1.860
C 1.209 -1.827 2.336
C 1.013 -0.806 1.218
C -0.498 -0.647 0.999
S -0.957 1.021 0.546
O -2.374 1.005 0.342
O -0.352 1.943 1.453
N -0.184 1.192 -0.883
C -0.903 0.991 -2.150
C -1.610 2.291 -2.575
C -1.909 2.472 -4.063
C -0.707 2.596 -5.013
C 0.536 3.287 -4.466
N 1.134 2.617 -3.307
C 1.332 1.176 -3.431
C 0.058 0.366 -3.160
S -1.346 -1.113 2.535
H -1.006 0.707 4.475
H 0.498 1.430 5.075
H -0.119 -0.056 5.825
H 0.922 -2.421 5.149
H -0.816 -2.161 5.164
H -1.143 -3.914 3.466
H -0.229 -4.559 4.820
H 0.783 -5.256 2.653
H 1.890 -4.232 3.554
H 1.791 -3.522 1.169
H 0.051 -3.320 1.300
H 2.215 -1.737 2.755
H 1.424 0.154 1.525
H 1.496 -1.118 0.292
H -0.875 -1.269 0.186
H 0.400 2.020 -0.881
H -1.674 0.245 -1.948
H -1.004 3.131 -2.241
H -2.548 2.340 -2.021
H -2.553 1.663 -4.418
H -2.506 3.383 -4.147
H -1.022 3.164 -5.890
H -0.414 1.620 -5.399
H 0.288 4.307 -4.161
H 1.253 3.363 -5.295
H 2.026 3.052 -3.119
H 1.747 0.884 -4.406
H 2.073 0.905 -2.679
H -0.494 0.173 -4.078
H 0.358 -0.611 -2.774